## Conformers, computed (gas phase, atoms numbered as in the SMILES, hydrogens last, ±0.1 kcal/mol)

### FC(F)(F)[C@@H]1NCCCO1

conformer	shape	relative energy (kcal/mol)
1	F1-C2-C5-N6 57°; C2 on C5 equatorial	0.00
2	F1-C2-C5-N6 63°; C2 on C5 equatorial	2.23
3	F1-C2-C5-N6 178°	5.06
4	F1-C2-C5-N6 -174°	5.79

### FC(F)(F)[C@@H]1S[C@H]2NCN[C@H]2S1

conformer	shape	relative energy (kcal/mol)
1	F1-C2-C5-S6 61°	0.00
2	F1-C2-C5-S6 -58°	1.83
3	F1-C2-C5-S6 61°	3.84
4	F1-C2-C5-S6 -61°	6.86

### FC(F)(F)CC1CCC1

conformer	shape	relative energy (kcal/mol)
1	F1-C2-C5-C6 -61°; C2-C5-C6-C7 176°	0.00
2	F1-C2-C5-C6 62°; C2-C5-C6-C7 -178°	1.20
3	F1-C2-C5-C6 -65°; C2-C5-C6-C7 -66°	2.20
4	F1-C2-C5-C6 -180°; C2-C5-C6-C7 52°	3.44

### FC(F)(F)CNCn1nnnc1Br

conformer	shape	relative energy (kcal/mol)
1	F1-C2-C5-N6 64°; C2-C5-N6-C7 -167°; C5-N6-C7-N8 -59°; N6-C7-N8-N9 96°	0.00
2	F1-C2-C5-N6 57°; C2-C5-N6-C7 -92°; C5-N6-C7-N8 -62°; N6-C7-N8-N9 -68°	0.08
3	F1-C2-C5-N6 176°; C2-C5-N6-C7 166°; C5-N6-C7-N8 60°; N6-C7-N8-N9 71°	0.27
4	F1-C2-C5-N6 63°; C2-C5-N6-C7 95°; C5-N6-C7-N8 63°; N6-C7-N8-N9 -96°	0.32
5	F1-C2-C5-N6 -65°; C2-C5-N6-C7 100°; C5-N6-C7-N8 -62°; N6-C7-N8-N9 101°	0.64

### FC(F)(F)CNc1nn[nH]n1

conformer	shape	relative energy (kcal/mol)
1	F1-C2-C5-N6 60°; C2-C5-N6-C7 84°; C5-N6-C7-N8 -161°	0.00
2	F1-C2-C5-N6 178°; C2-C5-N6-C7 86°; C5-N6-C7-N8 25°	0.06
3	F1-C2-C5-N6 -176°; C2-C5-N6-C7 -161°; C5-N6-C7-N8 -165°	0.67
4	F1-C2-C5-N6 57°; C2-C5-N6-C7 158°; C5-N6-C7-N8 -18°	0.77

### FC(F)(F)COc1cnc[nH]1

conformer	shape	relative energy (kcal/mol)
1	F1-C2-C5-O6 -60°; C2-C5-O6-C7 179°; C5-O6-C7-C8 0°	0.00
2	F1-C2-C5-O6 62°; C2-C5-O6-C7 -95°; C5-O6-C7-C8 8°	1.03
3	F1-C2-C5-O6 -60°; C2-C5-O6-C7 -105°; C5-O6-C7-C8 -98°	1.22
4	F1-C2-C5-O6 -61°; C2-C5-O6-C7 180°; C5-O6-C7-C8 180°	5.21